Electron affinities of radicals, calculated (gas phase, 298.15 K, machine-learned potential, ±0.019 eV):

radical: anion, electron affinity (eV)
O=C[CH]SCC1CC1: O=C[CH-]SCC1CC1, 1.917
O=C(O)[CH]SC[SiH3]: O=C(O)[CH-]SC[SiH3], 2.067
O=C[CH]SCCc1ccccc1: O=C[CH-]SCCc1ccccc1, 2.093
O=C(O)[CH]SCO: O=C(O)[CH-]SCO, 2.185
O=C[CH]SCCCl: O=C[CH-]SCCCl, 2.263
O=C[CH]SCC=O: O=C[CH-]SCC=O, 2.320
O=C[CH]SCBr: O=C[CH-]SCBr, 2.363
O=C(O)[CH]SC[N+](=O)[O-]: O=C(O)[CH-]SC[N+](=O)[O-], 2.582
[O]C(=O)CSC[N+](=O)[O-]: O=C([O-])CSC[N+](=O)[O-], 4.153